Calculated vibrations (gas phase, harmonic)

**CN(C)c1cccc(/C=C\CCO)c1, C12H17NO**

Vibrational wavenumbers, cm⁻¹: 20, 39, 49, 82, 116, 139, 171, 179, 202, 238, 274, 291, 320, 349, 400, 422, 440, 461, 495, 524, 556, 608, 684, 704, 719, 753, 801, 860, 878, 884, 896, 922, 982, 994, 996, 1016, 1022, 1085, 1101, 1111, 1118, 1133, 1156, 1180, 1196, 1204, 1226, 1237, 1269, 1283, 1335, 1346, 1353, 1376, 1380, 1432, 1442, 1448, 1474, 1477, 1490, 1497, 1505, 1518, 1523, 1534, 1538, 1624, 1652, 1694, 2980, 2986, 2998, 3027, 3090, 3091, 3102, 3109, 3127, 3134, 3143, 3152, 3179, 3195, 3225, 3226, 3807
Zero-point energy: 706 kJ/mol
Entropy at 298.15 K (vibrations below 60 cm^-1 counted as 60): 503.7 J/(mol K)
Rotational constants (GHz): 1.013, 0.393, 0.329

**CN(C)c1cccc(/C=C/CCl)c1, C11H14ClN**

Vibrational wavenumbers, cm⁻¹: 10, 46, 67, 94, 112, 132, 176, 193, 250, 282, 285, 298, 349, 415, 441, 473, 496, 551, 609, 619, 692, 714, 743, 784, 839, 862, 886, 900, 943, 980, 989, 1003, 1026, 1086, 1103, 1122, 1135, 1155, 1181, 1184, 1199, 1240, 1274, 1280, 1323, 1330, 1356, 1366, 1387, 1449, 1478, 1491, 1492, 1498, 1504, 1520, 1534, 1540, 1624, 1653, 1704, 2984, 2990, 3085, 3088, 3090, 3134, 3139, 3144, 3150, 3174, 3180, 3196, 3224, 3226
Zero-point energy: 594 kJ/mol
Entropy at 298.15 K (vibrations below 60 cm^-1 counted as 60): 487.8 J/(mol K)
Rotational constants (GHz): 1.243, 0.290, 0.242

**CN(C)c1cccc(/C=C\CCl)c1, C11H14ClN**

Vibrational wavenumbers, cm⁻¹: 37, 60, 62, 114, 129, 146, 178, 201, 254, 277, 298, 344, 410, 424, 465, 486, 496, 553, 595, 662, 694, 709, 736, 784, 811, 881, 894, 900, 942, 982, 991, 998, 1016, 1060, 1086, 1116, 1133, 1156, 1183, 1191, 1197, 1232, 1269, 1277, 1291, 1339, 1359, 1381, 1438, 1451, 1473, 1491, 1496, 1498, 1506, 1519, 1535, 1540, 1622, 1652, 1688, 2983, 2988, 3087, 3089, 3100, 3134, 3142, 3150, 3164, 3180, 3182, 3197, 3224, 3224
Zero-point energy: 595 kJ/mol
Entropy at 298.15 K (vibrations below 60 cm^-1 counted as 60): 479.2 J/(mol K)
Rotational constants (GHz): 0.920, 0.499, 0.336

**CN(C)c1cccc(/C=C\CN)c1, C11H16N2**

Vibrational wavenumbers, cm⁻¹: 30, 55, 76, 103, 143, 154, 183, 203, 232, 250, 293, 306, 365, 402, 422, 468, 491, 528, 553, 602, 691, 703, 722, 746, 801, 858, 877, 884, 889, 935, 981, 993, 1002, 1018, 1067, 1085, 1104, 1117, 1132, 1157, 1174, 1182, 1196, 1222, 1254, 1270, 1327, 1336, 1353, 1378, 1394, 1448, 1449, 1474, 1489, 1497, 1505, 1509, 1518, 1533, 1538, 1623, 1651, 1659, 1694, 2980, 2986, 3008, 3044, 3087, 3092, 3133, 3141, 3145, 3166, 3179, 3196, 3225, 3229, 3502, 3589
Zero-point energy: 664 kJ/mol
Entropy at 298.15 K (vibrations below 60 cm^-1 counted as 60): 480.9 J/(mol K)
Rotational constants (GHz): 1.148, 0.491, 0.371

**CN(C)c1cccc(/C=C\Cc2ccccc2)c1, C17H19N**

Vibrational wavenumbers, cm⁻¹: 22, 29, 44, 60, 94, 114, 140, 182, 190, 194, 227, 268, 301, 311, 385, 410, 412, 420, 462, 471, 475, 492, 550, 560, 627, 635, 669, 707, 710, 719, 746, 755, 798, 831, 864, 880, 892, 894, 921, 962, 980, 991, 994, 1000, 1006, 1015, 1018, 1049, 1058, 1085, 1100, 1115, 1130, 1155, 1171, 1183, 1196, 1200, 1208, 1216, 1237, 1271, 1284, 1297, 1339, 1344, 1360, 1367, 1379, 1439, 1449, 1472, 1483, 1486, 1490, 1497, 1505, 1517, 1531, 1534, 1538, 1622, 1630, 1651, 1653, 1688, 2977, 2983, 3029, 3069, 3083, 3089, 3130, 3139, 3141, 3162, 3166, 3177, 3178, 3186, 3194, 3194, 3206, 3222, 3242
Zero-point energy: 831 kJ/mol
Entropy at 298.15 K (vibrations below 60 cm^-1 counted as 60): 540.8 J/(mol K)
Rotational constants (GHz): 0.611, 0.308, 0.226

**CN(C)c1cccc(/C=C/c2ccncc2)c1, C15H16N2**

Vibrational wavenumbers, cm⁻¹: 10, 41, 49, 65, 81, 124, 153, 171, 202, 219, 254, 282, 296, 330, 384, 405, 442, 450, 509, 528, 542, 558, 617, 647, 677, 695, 740, 748, 782, 816, 853, 867, 870, 878, 896, 922, 975, 981, 990, 1001, 1003, 1008, 1026, 1087, 1090, 1109, 1119, 1136, 1155, 1183, 1197, 1222, 1238, 1244, 1266, 1277, 1310, 1336, 1355, 1360, 1370, 1389, 1445, 1449, 1478, 1492, 1497, 1504, 1520, 1529, 1536, 1540, 1598, 1624, 1643, 1651, 1690, 2982, 2991, 3082, 3089, 3134, 3143, 3154, 3161, 3168, 3172, 3180, 3189, 3196, 3203, 3224, 3226
Zero-point energy: 724 kJ/mol
Entropy at 298.15 K (vibrations below 60 cm^-1 counted as 60): 527.4 J/(mol K)
Rotational constants (GHz): 1.179, 0.180, 0.157